Calculated electron affinities of radicals (isolated molecules, 298.15 K, ±0.03 eV):

radical: anion, electron affinity (eV)
[CH2]C(=O)c1cccc(C(=O)OCCN)c1: [CH2-]C(=O)c1cccc(C(=O)OCCN)c1, 2.297
CC(=O)c1cccc(C(=O)OCC[NH])c1: CC(=O)c1cccc(C(=O)OCC[NH-])c1, 1.202